**Effects of one substituent (calculated, gas phase, 298.15 K, from a machine-learned potential, ±2 kJ/mol)**

Bond dissociation enthalpy:

| substituent | molecule | product | bond dissociation enthalpy (kJ/mol) |
| --- | --- | --- | --- |
| carbamoyl | NC(=O)c1cnn[nH]1 | NC(=O)c1[c]nn[nH]1 + [H] | 497.8 |
| 4-(trifluoromethyl)phenyl | FC(F)(F)c1ccc(-c2cnn[nH]2)cc1 | FC(F)(F)c1ccc(-c2[c]nn[nH]2)cc1 + [H] | 500.0 |
| dimethylamino | CN(C)c1cnn[nH]1 | CN(C)c1[c]nn[nH]1 + [H] | 500.3 |
| methoxymethyl | COCc1cnn[nH]1 | COCc1[c]nn[nH]1 + [H] | 500.5 |
| acetamido | CC(=O)Nc1cnn[nH]1 | CC(=O)Nc1[c]nn[nH]1 + [H] | 500.9 |
| methoxy | COc1cnn[nH]1 | COc1[c]nn[nH]1 + [H] | 502.0 |
| hydroxy | Oc1cnn[nH]1 | Oc1[c]nn[nH]1 + [H] | 502.4 |
| phenoxy | c1ccc(Oc2cnn[nH]2)cc1 | [c]1nn[nH]c1Oc1ccccc1 + [H] | 503.1 |

| substituent | molecule | product | bond dissociation enthalpy (kJ/mol) |
| --- | --- | --- | --- |
| cyclopropyl | ClCCc1cccc(C2CC2)c1 | ClC[CH]c1cccc(C2CC2)c1 + [H] | 367.1 |
| oxiranyl | ClCCc1cccc(C2CO2)c1 | ClC[CH]c1cccc(C2CO2)c1 + [H] | 368.9 |
| dimethylamino | CN(C)c1cccc(CCCl)c1 | CN(C)c1cccc([CH]CCl)c1 + [H] | 369.3 |
| vinyl | C=Cc1cccc(CCCl)c1 | C=Cc1cccc([CH]CCl)c1 + [H] | 369.5 |
| H | ClCCc1ccccc1 | ClC[CH]c1ccccc1 + [H] | 369.9 |
| fluoro | Fc1cccc(CCCl)c1 | Fc1cccc([CH]CCl)c1 + [H] | 369.9 |
| methoxycarbonyl | COC(=O)c1cccc(CCCl)c1 | COC(=O)c1cccc([CH]CCl)c1 + [H] | 370.7 |
| nitro | O=[N+]([O-])c1cccc(CCCl)c1 | O=[N+]([O-])c1cccc([CH]CCl)c1 + [H] | 371.7 |

Deprotonation enthalpy:

| substituent | molecule | product | deprotonation enthalpy (kJ/mol) |
| --- | --- | --- | --- |
| hydroxy | O=C(O)CC(=O)CO | O=C(O)[CH-]C(=O)CO | 1353.8 |
| methoxycarbonyl | COC(=O)C(=O)CC(=O)CO | COC(=O)C(=O)[CH-]C(=O)CO | 1356.4 |
| acetoxy | CC(=O)OC(=O)CC(=O)CO | CC(=O)OC(=O)[CH-]C(=O)CO | 1358.6 |
| fluoromethyl | O=C(CO)CC(=O)CF | O=C([CH-]C(=O)CF)CO | 1375.3 |
| H | O=CCC(=O)CO | O=C[CH-]C(=O)CO | 1376.3 |
| oxiranyl | O=C(CO)CC(=O)C1CO1 | O=C([CH-]C(=O)C1CO1)CO | 1378.0 |
| isopropyl | CC(C)C(=O)CC(=O)CO | CC(C)C(=O)[CH-]C(=O)CO | 1387.1 |
| tert-butyl | CC(C)(C)C(=O)CC(=O)CO | CC(C)(C)C(=O)[CH-]C(=O)CO | 1388.4 |